## Reaction enthalpies from bond strengths (computed, gas phase, 298.15 K, bond dissociation enthalpies in kJ/mol, machine-learned potential, ±2 kJ/mol)

C=CC(C)NC=C[N+](=O)[O-] + OO -> C=CC(C)NO + O=[N+]([O-])C=CO; broken N-C in C=CC(C)NC=C[N+](=O)[O-] 467.6, O-O in OO 209.5; formed N-O in C=CC(C)NO 268.1, C-O in O=[N+]([O-])C=CO 496.9; ΔH 677.1 - 765.0 = -87.9 kJ/mol